# Reaction enthalpies from bond strengths, computed (gas phase, 298.15 K, bond dissociation enthalpies in kJ/mol, machine-learned potential, ±1.8 kJ/mol)

NCCC=CCl + S -> SCC=CCl + CN: ΔH 27 kJ/mol
  broken: C-C in NCCC=CCl 281, S-H in S 380
  formed: C-S in SCC=CCl 246, C-H in CN 388